Geometry (computed, isolated molecules, Å, at the energy minimum)

O=C(N[C@H]1CCC[C@H]1C(F)(F)F)N[C@@H]1CSCc2[nH]cnc21, C13H17F3N4OS:

Rotational constants (GHz): 0.543, 0.112, 0.097

39
C13H17F3N4OS
H 5.6860 0.9862 -2.9376
N 4.8291 0.6446 -2.5431
O 0.3136 -0.7814 1.7013
H 0.8558 -0.0285 -1.2794
N 2.8171 -0.2659 -2.4303
C -4.7823 -0.6298 1.0119
H 6.3434 0.8000 -0.1349
C 0.0680 -0.4018 0.5676
H -3.5284 -2.3393 0.4398
C 4.4945 0.6221 -1.2067
C 2.4305 -0.1621 0.0634
H -4.8546 1.0094 2.4614
H -1.9592 -1.2418 1.7049
C -2.3239 -0.5825 0.9195
C -3.6883 -1.0839 -1.2061
H -2.1697 1.0630 2.3325
H -5.4900 -1.3834 1.3476
S 4.6545 0.6353 1.4990
H 3.7960 -0.0022 -4.3012
F -2.7855 -1.7940 -1.8863
H -3.0318 1.4554 0.8350
H 2.3773 0.5838 2.0845
C -4.1927 0.2015 2.1575
H 2.5606 -1.1814 0.4388
H -1.3420 0.2105 -0.7611
F -4.8934 -1.4629 -1.6521
C 2.8899 0.8061 1.1516
F -3.5291 0.2056 -1.5748
H -4.0111 -0.4271 3.0311
N 1.0374 0.0611 -0.2896
N -1.2007 -0.3889 0.0348
C -3.5711 -1.2622 0.2864
H 2.6628 1.8308 0.8548
H 5.3552 2.2641 -0.1412
C 3.7890 0.1001 -3.2303
C -2.8657 0.6811 1.5883
C 3.2541 0.0556 -1.1636
H -5.3149 0.0293 0.3265
C 5.3195 1.1734 -0.0997

CSCC(=S)B(O)O, C3H7BO2S2:

Rotational constants (GHz): 1.761, 1.115, 0.804

15
C3H7BO2S2
S 0.2473 -1.0263 1.4486
C 0.0004 -1.2544 -0.3389
C -1.4285 -0.6032 1.9401
H -2.1126 -1.4187 1.7176
O 1.1487 2.3075 -1.3367
H 3.1418 0.9308 -1.0676
C -0.1194 0.1206 -0.8997
H 0.9020 -1.7513 -0.6927
H 0.2290 2.5846 -1.4302
S -1.5630 0.7829 -1.2818
O 2.3946 0.3412 -0.9448
H -1.3982 -0.4381 3.0146
B 1.2058 0.9861 -1.0565
H -0.8795 -1.8684 -0.5189
H -1.7684 0.3067 1.4471

C(=C/[C@@H]1CC[C@@H]2CCC[C@H]21)/Oc1conn1, C12H16N2O2:

Rotational constants (GHz): 1.342, 0.208, 0.194

32
C12H16N2O2
H -1.2616 1.2498 -3.1317
H -1.1830 -2.0981 -0.8105
C -0.6988 0.0014 -0.2975
H -1.6463 2.6384 -2.1228
H 2.0344 0.6868 0.2135
H 3.2993 1.8671 -1.3725
N -1.4261 -2.9817 3.7846
N -1.3609 -3.2556 5.0179
H 2.4022 -0.7474 -0.7384
H 1.6996 2.9472 -2.7669
O -0.6675 -2.2209 5.6665
C -1.8512 0.6880 -1.0978
C -0.9731 -1.4298 0.0162
C 0.2755 1.6632 -1.6856
C 1.4716 1.8970 -2.5930
H -0.5302 0.5463 0.6336
H 3.2198 0.5727 -2.5447
H 1.2881 1.4330 -3.5646
C -0.9792 -1.9800 1.2258
O -0.7078 -1.2033 2.3418
C 2.6228 1.1579 -1.8470
C -0.3245 -1.3328 4.7256
H -1.1851 -3.0193 1.4258
C -0.7952 -1.7935 3.5412
H -2.4470 -0.0660 -1.6133
H -2.5251 1.2114 -0.4211
H 0.2225 -0.4601 5.0235
H 0.3760 2.3084 -0.8026
C -1.1817 1.6539 -2.1206
H 0.3871 -0.4141 -2.0921
C 0.4953 0.2381 -1.2130
C 1.9501 0.2419 -0.7803

CCc1cccc(C(=O)Nc2[nH]cnc2[C@@H](O)c2ccccc2)c1, C19H19N3O2:

Rotational constants (GHz): 0.352, 0.191, 0.132

43
C19H19N3O2
C 1.8306 -0.4231 -2.1806
C -0.4851 -0.1579 -2.8082
C 3.3422 1.1276 0.2695
C -3.1602 -0.8760 2.9778
C -1.4501 -0.8599 0.7913
H 3.0933 2.5690 -1.2648
N 1.1511 0.3144 1.2257
H -1.3945 -0.5658 -3.2273
H -4.3259 -0.6848 -2.4358
C 1.8756 0.9046 -1.7561
C 0.6566 -0.9497 -2.7073
C -0.9729 -0.4993 2.0519
H 0.7667 2.7279 -1.5435
H -1.3276 1.7873 -2.4598
C 0.7307 1.6923 -1.8578
H -0.7877 -0.8937 -0.0665
H -1.4379 -0.2558 4.1213
C 3.1438 1.4768 -1.1768
C -3.9600 -0.4071 -1.4476
H -4.0205 -2.4104 -0.6611
H 5.3188 0.9403 2.7746
H 0.6798 0.4282 0.3436
H 2.7267 -1.0233 -2.1145
H -2.4752 -1.9680 -1.3632
O 4.2485 1.0008 -1.9258
H -4.8028 -0.0390 -0.8635
H -3.2506 0.4123 -1.5597
C -1.8307 -0.5172 3.1499
H 0.6341 -1.9754 -3.0483
C 0.4483 -0.1252 2.3061
H -3.8293 -0.8883 3.8264
C 2.4999 0.6597 1.2472
H 2.8606 0.2428 3.2603
C -0.4487 1.1630 -2.3765
C -3.6299 -1.2295 1.7177
N 3.2561 0.5484 2.3831
H 5.0107 1.0770 -1.3390
O 0.9435 -0.2057 3.4253
C 4.5149 0.9383 2.0604
C -2.7810 -1.2323 0.6114
N 4.6033 1.2930 0.8022
C -3.2996 -1.5966 -0.7529
H -4.6655 -1.5197 1.5911

COCO[SiH2]Br, C2H7BrO2Si:

Rotational constants (GHz): 4.049, 0.863, 0.808

13
C2H7BrO2Si
H -1.2320 -0.0009 -1.6042
H -1.3946 0.0035 2.8596
H 2.0792 -1.1826 -1.3148
O -1.1375 0.0716 0.4029
H 0.7424 -1.6758 -0.2558
Si -0.4637 0.4706 1.8313
H -0.7668 1.5960 -0.9238
O 0.7119 0.2684 -0.9983
H 0.4776 -1.5259 -2.0082
C 1.0097 -1.1101 -1.1490
Br -0.2614 2.6637 2.0012
H 0.8788 -0.0962 2.0037
C -0.6435 0.5177 -0.8446